## Calculated conformers of CSC(=O)CC(=O)CC(C)=O (isolated molecules, atoms numbered as in the SMILES, hydrogens last, ±0.1 kcal/mol)

conformer,shape,ΔE (kcal/mol)
1,C1-S2-C3-O4 -2°; S2-C3-C5-C6 130°; C3-C5-C6-O7 -134°; C5-C6-C8-C9 47°; C6-C8-C9-C10 -159°,0.00
2,C1-S2-C3-O4 -1°; S2-C3-C5-C6 127°; C3-C5-C6-O7 -134°; C5-C6-C8-C9 49°; C6-C8-C9-C10 -158°,0.00
3,C1-S2-C3-O4 -1°; S2-C3-C5-C6 153°; C3-C5-C6-O7 162°; C5-C6-C8-C9 -47°; C6-C8-C9-C10 164°,0.93